# Calculated reaction energies (gas phase, 298.15 K, machine-learned potential, ±0.7 kcal/mol)

reaction                                                                                                      ΔH (kcal/mol)  Gibbs energy of reaction (kcal/mol)
CC(C)(C)N1CC([N+](=O)[O-])CC1=O + C (methane) = CC (ethane) + CC(C)N1CC([N+](=O)[O-])CC1=O                    3.5            1.5
CC(C)(C)N1CCCC1=O + C (methane) = CC (ethane) + CC(C)N1CCCC1=O                                                3.1            1.3
CC(C)C1CC(=O)N(C#N)C1 + ClCl (chlorine) = CC(CCl)C1CC(=O)N(C#N)C1 + Cl (hydrogen chloride)                    -28.0          -27.2
CC(C)C1CC(=O)N(C(C)C)C1 + ClCl (chlorine) = CC(C)C1CC(=O)N(C(C)CCl)C1 + Cl (hydrogen chloride)                -28.7          -27.6
CC(C)C1CC(=O)N(C2CC2)C1 + ClCl (chlorine) = CC(C)C1CC(=O)N(C2CC2Cl)C1 + Cl (hydrogen chloride)                -27.9          -27.4
CC(C)C1CC(=O)N(Cc2ccccc2)C1 + C (methane) = CC (ethane) + CCC1CC(=O)N(Cc2ccccc2)C1                            4.6            3.2
CC(C)C1CC(=O)N(Cl)C1 + ClCl (chlorine) = CC(C)(Cl)C1CC(=O)N(Cl)C1 + Cl (hydrogen chloride)                    -32.6          -31.6
CC(C)C1CC(=O)N(S(C)(=O)=O)C1 + ClCl (chlorine) = CC(C)C1CN(S(C)(=O)=O)C(=O)C1Cl + Cl (hydrogen chloride)      -26.6          -25.7
CC(C)C1CC(=O)N(S)C1 + C (methane) = CC1CC(=O)N(S)C1 + CCC (propane)                                           3.4            2.0
CC(C)C1CC(=O)N([N+](=O)[O-])C1 + ClCl (chlorine) = CC(CCl)C1CC(=O)N([N+](=O)[O-])C1 + Cl (hydrogen chloride)  -28.1          -27.3
CC(C)C1CNC(=O)C1 + ClCl (chlorine) = CC(C)C1(Cl)CNC(=O)C1 + Cl (hydrogen chloride)                            -31.1          -30.2
CC(C)N1CC(Br)CC1=O + Cl (hydrogen chloride) = CC(C)N1CC(Cl)CC1=O + Br (hydrogen bromide)                      1.8            1.7